A relaxed molecule, computed positions (Å). Atoms in no particular order

atom	x (Å)	y (Å)	z (Å)
H1	0.990	-3.426	5.565
S2	-0.627	-0.955	0.319
C3	0.328	0.439	-0.404
H4	2.345	1.629	1.005
C5	0.300	1.632	0.497
H6	-0.664	2.109	0.632
C7	-0.012	0.875	-4.162
H8	1.321	2.962	1.771
C9	-0.269	0.715	-1.760
N10	0.546	-3.379	4.667
C11	0.515	0.605	-2.905
C12	0.243	-1.202	1.796
C13	-1.605	1.097	-1.892
C14	0.838	-2.309	3.874
H15	-2.233	1.175	-1.014
H16	0.597	0.792	-5.050
C17	-2.147	1.369	-3.141
O18	1.704	-1.505	4.166
H19	1.552	0.307	-2.817
H20	0.984	-0.458	2.068
C21	-1.342	1.256	-4.268
H22	1.355	0.096	-0.527
H23	-0.689	-3.003	2.413
C24	1.379	2.099	1.124
Cl25	-2.010	1.594	-5.827
C26	0.038	-2.230	2.628
H27	-0.259	-3.949	4.493
H28	-3.180	1.663	-3.246

Bonds of each atom but hydrogen, with their lengths:
S2: C3 1.838, C12 1.732
C3: S2 1.838, C5 1.495, C9 1.507, H22 1.090
C5: C3 1.495, H6 1.084, C24 1.332
C7: C11 1.389, H16 1.080, C21 1.388
C9: C3 1.507, C11 1.392, C13 1.396
N10: H1 1.003, C14 1.363, H27 1.002
C11: C7 1.389, C9 1.392, H19 1.083
C12: S2 1.732, H20 1.085, C26 1.338
C13: C9 1.396, H15 1.082, C17 1.388
C14: N10 1.363, O18 1.217, C26 1.483
C17: C13 1.388, C21 1.390, H28 1.079
O18: C14 1.217
C21: C7 1.388, C17 1.390, Cl25 1.729
C24: H4 1.081, C5 1.332, H8 1.080
Cl25: C21 1.729
C26: C12 1.338, C14 1.483, H23 1.083

Double bonds: C5=C24, C12=C26, C14=O18
Aromatic bonds: C7:C11, C7:C21, C9:C11, C9:C13, C13:C17, C17:C21

C3 [C@@H]: H22, S2, C9 clockwise seen from C5
C12=C26 E: S2 and C14 on opposite sides

SMILES: C=C[C@@H](S/C=C/C(N)=O)c1ccc(Cl)cc1

Atoms in the order of the SMILES: C24, C5, C3, S2, C12, C26, C14, N10, O18, C9, C11, C7, C21, Cl25, C17, C13